**Isomers, computed (isolated molecules, 298.15 K)**

**C12H16O3 (±3 kJ/mol)**

isomer: enthalpy above the lowest of these (kJ/mol)
- COCCOC(=O)CCc1ccccc1: 15.7
- CC(C)COC(=O)COc1ccccc1: 0.0

**C6H9Br (±0.7 kJ/mol)**

- C=C(C)/C=C\CBr: 14.3
- C=C(C)/C=C/CBr: 0.0

**C9H12O3 (±2 kJ/mol)**

- CC(=O)OCCCc1ccco1: 32.5
- CCC[C@@H](C(=O)O)c1ccco1: 9.2
- O=C(O)CCCCc1ccco1: 1.6
- CC[C@@H](Cc1ccco1)C(=O)O: 0.0

**C9H15NO (±0.9 kJ/mol)**

- C=C(C)CC(=O)/N=C\C(C)C: 1.3
- C=C(C)CC(=O)/N=C/C(C)C: 0.0

**C10H9F (±0.9 kJ/mol)**

- C=C/C=C\c1ccc(F)cc1: 10.3
- C=C/C=C/c1ccc(F)cc1: 0.0

**C12H13F (±1 kJ/mol)**

- Cc1ccc([C@@H]2C[C@H]2/C=C/F)cc1: 6.5
- Cc1ccc([C@@H]2C[C@@H]2/C=C/F)cc1: 3.6
- Cc1ccc([C@@H]2C[C@H]2/C=C\F)cc1: 0.6
- Cc1ccc([C@@H]2C[C@@H]2/C=C\F)cc1: 0.0